Calculated heats of reaction (isolated molecules, 298.15 K, machine-learned potential, ±0.8 kcal/mol):

reaction                                                                                         heat of reaction (kcal/mol)  Gibbs energy of reaction (kcal/mol)  log10 K
CC(=O)CC=CC(C(O)O)C(C)(C)C → CC(=O)CC=CC(C=O)C(C)(C)C + O                                        9.0                          -3.4                                 2.5
CC(=O)CCCC(C=O)C(C)(C)C → CC(=O)CC=CC(C=O)C(C)(C)C + [H][H]                                      29.0                         18.9                                 -13.9
CC(=O)CC(Br)C(Br)C(C=O)C(C)(C)C → CC(=O)CC=CC(C=O)C(C)(C)C + BrBr                                25.7                         12.9                                 -9.5
CC(O)(O)CC=CC(C=O)C(C)(C)C → CC(=O)CC=CC(C=O)C(C)(C)C + O                                        6.1                          -6.7                                 4.9
CC(=O)CCC(Br)C(C=O)C(C)(C)C → CC(=O)CC=CC(C=O)C(C)(C)C + Br                                      15.8                         4.0                                  -2.9
CN=C(C)CC=CC(C=O)C(C)(C)C + O → CC(=O)CC=CC(C=O)C(C)(C)C + CN                                    0.3                          -1.5                                 1.1
CC(=O)CC=CC(C(O)C#N)C(C)(C)C → CC(=O)CC=CC(C=O)C(C)(C)C + C#N                                    13.2                         0.9                                  -0.7
CC(CC=CC(C=O)C(C)(C)C)=NO + O → CC(=O)CC=CC(C=O)C(C)(C)C + NO                                    10.9                         9.3                                  -6.8
CC(=O)NC(Br)C(Br)C(C=O)C(C)=O → CC(=O)NC=CC(C=O)C(C)=O + BrBr                                    25.3                         13.6                                 -9.9
CC(=O)C(C=O)C=CNC(=O)CCl + Cl → CC(=O)NC=CC(C=O)C(C)=O + ClCl                                    24.0                         23.8                                 -17.4
CC(=O)NC=CC(C(C)=O)C(O)C#N → CC(=O)NC=CC(C=O)C(C)=O + C#N                                        14.5                         3.5                                  -2.6
CC(=O)NC=CC(C=O)C(C)(O)O → CC(=O)NC=CC(C=O)C(C)=O + O                                            4.5                          -7.9                                 5.8
CC(=O)NC(Br)CC(C=O)C(C)=O → CC(=O)NC=CC(C=O)C(C)=O + Br                                          14.1                         3.5                                  -2.6
CC(=O)NC1CC=CCC1C(C=O)C(C)=O → CC(=O)NC=CC(C=O)C(C)=O + C=CC=C                                   39.9                         24.7                                 -18.1
CN=C(C)C(C=O)C=CNC(C)=O + O → CC(=O)NC=CC(C=O)C(C)=O + CN                                        -1.1                         -1.5                                 1.1
C=O + CC(=O)NC=CC(C)C(C)=O → CC(=O)NC=CC(C=O)C(C)=O + C                                          -8.0                         -7.0                                 5.2
CC(=O)NC=CC(Cl)(C=O)c1ccc(C#N)cc1 + Cl → CC(=O)NC=CC(C=O)c1ccc(C#N)cc1 + ClCl                    25.9                         25.0                                 -18.3
C#N + CC(=O)NC=CC(C=O)c1ccc(C)cc1 → CC(=O)NC=CC(C=O)c1ccc(C#N)cc1 + C                            -8.0                         -6.7                                 4.9
CC(=O)NC(O)CC(C=O)c1ccc(C#N)cc1 → CC(=O)NC=CC(C=O)c1ccc(C#N)cc1 + O                              12.6                         0.8                                  -0.6
CC(=O)NC=CC(C=O)c1ccc(C#N)c([N+](=O)[O-])c1 + O → CC(=O)NC=CC(C=O)c1ccc(C#N)cc1 + O[N+](=O)[O-]  20.9                         20.0                                 -14.7
CC(=O)NC(Br)CC(C=O)c1ccc(C#N)cc1 → CC(=O)NC=CC(C=O)c1ccc(C#N)cc1 + Br                            13.5                         2.7                                  -2.0
CC(=O)NC=CC(c1ccc(C#N)cc1)C(O)O → CC(=O)NC=CC(C=O)c1ccc(C#N)cc1 + O                              6.9                          -4.3                                 3.1
CC(=O)NC(Br)C(Br)C(C=O)c1ccc(C#N)cc1 → CC(=O)NC=CC(C=O)c1ccc(C#N)cc1 + BrBr                      24.4                         12.8                                 -9.4
CC(=O)NC=CC(CO)c1ccc(C#N)cc1 → CC(=O)NC=CC(C=O)c1ccc(C#N)cc1 + [H][H]                            17.4                         8.5                                  -6.2
CC(=O)OC(C=COc1ccccc1)C(O)C#N → CC(=O)OC(C=O)C=COc1ccccc1 + C#N                                  14.3                         3.0                                  -2.2
CC(=O)OC(C=O)C=COc1cccc([N+](=O)[O-])c1 + O → CC(=O)OC(C=O)C=COc1ccccc1 + O[N+](=O)[O-]          28.6                         26.8                                 -19.7
CC(=O)OC(C=O)C=COc1ccc(Cl)cc1 + Cl → CC(=O)OC(C=O)C=COc1ccccc1 + ClCl                            28.1                         27.5                                 -20.2
CC(=O)OC(Cl)(C=O)C=COc1ccccc1 + Cl → CC(=O)OC(C=O)C=COc1ccccc1 + ClCl                            26.9                         25.2                                 -18.4
O=CC(C=COc1ccccc1)OC(=O)CCl + Cl → CC(=O)OC(C=O)C=COc1ccccc1 + ClCl                              22.3                         21.3                                 -15.6
COC(O)C(C=COc1ccccc1)OC(C)=O → CC(=O)OC(C=O)C=COc1ccccc1 + CO                                    14.5                         1.6                                  -1.2
CC(=O)OC(C=O)C1CC=CCC1Oc1ccccc1 → CC(=O)OC(C=O)C=COc1ccccc1 + C=CC=C                             42.4                         26.8                                 -19.6
CC(=O)OC(C=O)C=COc1ccc([N+](=O)[O-])cc1 + O → CC(=O)OC(C=O)C=COc1ccccc1 + O[N+](=O)[O-]          29.6                         27.9                                 -20.5
CN=CC(C=COC(C)=O)C1CCC1 + O → CC(=O)OC=CC(C=O)C1CCC1 + CN                                        3.8                          2.4                                  -1.8
CC(=O)OCC(Cl)C(C=O)C1CCC1 → CC(=O)OC=CC(C=O)C1CCC1 + Cl                                          13.1                         0.9                                  -0.6
COC(O)C(C=COC(C)=O)C1CCC1 → CC(=O)OC=CC(C=O)C1CCC1 + CO                                          12.4                         -0.7                                 0.5
CC(=O)OCC(O)C(C=O)C1CCC1 → CC(=O)OC=CC(C=O)C1CCC1 + O                                            10.8                         -1.0                                 0.7
CC(=O)OC=CC(C(O)O)C1CCC1 → CC(=O)OC=CC(C=O)C1CCC1 + O                                            8.7                          -2.9                                 2.2
O=CC(C=COC(=O)CCl)C1CCC1 + Cl → CC(=O)OC=CC(C=O)C1CCC1 + ClCl                                    21.2                         20.0                                 -14.7
CC(=O)OC=CC(C=NO)C1CCC1 + O → CC(=O)OC=CC(C=O)C1CCC1 + NO                                        12.6                         11.4                                 -8.3
CC(=O)OC(Br)C(Br)C(C=O)C1CCC1 → CC(=O)OC=CC(C=O)C1CCC1 + BrBr                                    26.3                         14.0                                 -10.3
CC(=O)OC(Cl)CCC=O → CC(=O)OC=CCC=O + Cl                                                          16.5                         5.2                                  -3.8
CC(=O)OC(O)CCC=O → CC(=O)OC=CCC=O + O                                                            20.0                         8.0                                  -5.8
COC(O)CC=COC(C)=O → CC(=O)OC=CCC=O + CO                                                          13.4                         0.1                                  -0.1
O=CCC=COC(=O)CCl + Cl → CC(=O)OC=CCC=O + ClCl                                                    21.9                         21.2                                 -15.5
CC(=O)OC(Br)C(Br)CC=O → CC(=O)OC=CCC=O + BrBr                                                    27.9                         15.9                                 -11.7
CC(=O)OC=CCC(=O)O + O → CC(=O)OC=CCC=O + OO                                                      88.6                         87.2                                 -63.9
CC(=O)OC=CC(Cl)C=O + Cl → CC(=O)OC=CCC=O + ClCl                                                  26.9                         26.3                                 -19.3
CC(=O)OC=CCCO → CC(=O)OC=CCC=O + [H][H]                                                          17.9                         8.9                                  -6.5
CC(C)(C)C(C=Cc1ccc(N)cc1)C(=O)O + O → CC(C)(C)C(C=O)C=Cc1ccc(N)cc1 + OO                          89.2                         87.4                                 -64.0
CC(C)(C)C(C=O)C=Cc1ccc(N)c([N+](=O)[O-])c1 + O → CC(C)(C)C(C=O)C=Cc1ccc(N)cc1 + O[N+](=O)[O-]    32.6                         30.5                                 -22.3
CC(C)(C)C(C=O)C(Cl)Cc1ccc(N)cc1 → CC(C)(C)C(C=O)C=Cc1ccc(N)cc1 + Cl                              8.6                          -3.9                                 2.8
CC(C)(C)C(Cl)(C=O)C=Cc1ccc(N)cc1 + Cl → CC(C)(C)C(C=O)C=Cc1ccc(N)cc1 + ClCl                      29.3                         27.8                                 -20.4
CC(C)(C)C(C=Cc1ccc(N)cc1)CO → CC(C)(C)C(C=O)C=Cc1ccc(N)cc1 + [H][H]                              17.8                         8.6                                  -6.3
CC(C)(C)C(C=O)C(Br)Cc1ccc(N)cc1 → CC(C)(C)C(C=O)C=Cc1ccc(N)cc1 + Br                              13.2                         1.3                                  -0.9
CC(C)(C)CC=O + CC=Cc1ccc(N)cc1 → CC(C)(C)C(C=O)C=Cc1ccc(N)cc1 + C                                -2.9                         -0.3                                 0.2
CC(C)(C)C(C=Cc1ccc(N)cc1)C(O)C#N → CC(C)(C)C(C=O)C=Cc1ccc(N)cc1 + C#N                            14.6                         2.5                                  -1.8
CC(C)(C)C=CC(CO)C(O)O → CC(C)(C)C=CC(C=O)CO + O                                                  8.4                          -3.7                                 2.7
C=C(C=O)C=CC(C)(C)C + O → CC(C)(C)C=CC(C=O)CO                                                    -4.3                         6.6                                  -4.9
CC(C)(C)CC(Cl)C(C=O)CO → CC(C)(C)C=CC(C=O)CO + Cl                                                11.3                         -0.2                                 0.2
CC(C)(C)C=CC(C=O)C=O + [H][H] → CC(C)(C)C=CC(C=O)CO                                              -21.4                        -12.0                                8.8
CC(C)(C)CCC(C=O)CO → CC(C)(C)C=CC(C=O)CO + [H][H]                                                27.2                         18.3                                 -13.4
CC(C)(C)C=CC(C=O)C(O)Cl + Cl → CC(C)(C)C=CC(C=O)CO + ClCl                                        33.0                         32.3                                 -23.6
COC(O)C(C=CC(C)(C)C)CO → CC(C)(C)C=CC(C=O)CO + CO                                                10.8                         -2.4                                 1.7
CC(C)(C)C=CC(C=NO)CO + O → CC(C)(C)C=CC(C=O)CO + NO                                              12.6                         11.0                                 -8.0
CC(C)(C)C(Br)CC(C=O)Oc1ccccc1 → CC(C)(C)C=CC(C=O)Oc1ccccc1 + Br                                  17.4                         6.0                                  -4.4
CC + CC(C)C=CC(C=O)Oc1ccccc1 → CC(C)(C)C=CC(C=O)Oc1ccccc1 + C                                    -5.1                         -3.4                                 2.5
CC(C)(C)C=CC(C=NO)Oc1ccccc1 + O → CC(C)(C)C=CC(C=O)Oc1ccccc1 + NO                                12.8                         11.2                                 -8.2
CC(C)(C)C(Br)C(Br)C(C=O)Oc1ccccc1 → CC(C)(C)C=CC(C=O)Oc1ccccc1 + BrBr                            21.8                         8.9                                  -6.5
CC(C)(C)C=CC(Oc1ccccc1)C(=O)O + O → CC(C)(C)C=CC(C=O)Oc1ccccc1 + OO                              86.4                         84.9                                 -62.2
CC(C)(C)CC(O)C(C=O)Oc1ccccc1 → CC(C)(C)C=CC(C=O)Oc1ccccc1 + O                                    9.1                          -3.0                                 2.2
CC(C)(C)CC(Br)C(C=O)Oc1ccccc1 → CC(C)(C)C=CC(C=O)Oc1ccccc1 + Br                                  14.0                         2.6                                  -1.9
CN=CC(C=CC(C)(C)C)Oc1ccccc1 + O → CC(C)(C)C=CC(C=O)Oc1ccccc1 + CN                                5.8                          4.3                                  -3.1
CC(C)C=CC(Cl)(Br)C=O + Cl → CC(C)C=CC(Br)C=O + ClCl                                              25.5                         24.6                                 -18.0
CC(C)C(Br)C(Br)C(Br)C=O → CC(C)C=CC(Br)C=O + BrBr                                                26.8                         14.1                                 -10.3
CC=CC(Br)C=O + CCC → CC(C)C=CC(Br)C=O + C                                                        -4.1                         -2.2                                 1.6
CN=CC(Br)C=CC(C)C + O → CC(C)C=CC(Br)C=O + CN                                                    6.3                          4.8                                  -3.5
COC(O)C(Br)C=CC(C)C → CC(C)C=CC(Br)C=O + CO                                                      13.0                         -0.5                                 0.4
CC(C)CCC(Br)C=O → CC(C)C=CC(Br)C=O + [H][H]                                                      28.6                         19.1                                 -14.0
CC(C)C1CC=CCC1C(Br)C=O → CC(C)C=CC(Br)C=O + C=CC=C                                               36.9                         20.5                                 -15.0
CC(C)C(Br)CC(Br)C=O → CC(C)C=CC(Br)C=O + Br                                                      18.0                         6.2                                  -4.6
CC(C)C=CC(C=O)C(O)O → CC(C)C=CC(C=O)C=O + O                                                      10.5                         -2.0                                 1.5
CN=CC(C=O)C=CC(C)C + O → CC(C)C=CC(C=O)C=O + CN                                                  6.1                          4.6                                  -3.3
COC(O)C(C=O)C=CC(C)C → CC(C)C=CC(C=O)C=O + CO                                                    15.6                         2.0                                  -1.5
CC(C)C=CC(C=O)CO → CC(C)C=CC(C=O)C=O + [H][H]                                                    21.4                         12.0                                 -8.8
CC(C)C(Cl)CC(C=O)C=O → CC(C)C=CC(C=O)C=O + Cl                                                    16.8                         5.3                                  -3.9
CC(C)CCC(C=O)C=O → CC(C)C=CC(C=O)C=O + [H][H]                                                    28.7                         19.7                                 -14.4
CC(C)CC(O)C(C=O)C=O → CC(C)C=CC(C=O)C=O + O                                                      12.0                         -0.4                                 0.3
CC(C)C=CC(C=O)C(=O)O + O → CC(C)C=CC(C=O)C=O + OO                                                88.5                         86.8                                 -63.6
CC(C)CC(O)CC=O → CC(C)C=CCC=O + O                                                                12.6                         0.3                                  -0.2
CC(C)C=CCC(O)C#N → CC(C)C=CCC=O + C#N                                                            15.3                         3.7                                  -2.7
CC(C)C=CCC=NO + O → CC(C)C=CCC=O + NO                                                            13.2                         11.5                                 -8.4
CC(C)CC(Br)CC=O → CC(C)C=CCC=O + Br                                                              17.0                         5.5                                  -4.0
CC(C)C=CCC(O)O → CC(C)C=CCC=O + O                                                                9.0                          -3.0                                 2.2
CC + CCC=CCC=O → CC(C)C=CCC=O + C                                                                -4.3                         -3.2                                 2.3
CC(C)C(Br)CCC=O → CC(C)C=CCC=O + Br                                                              19.0                         7.2                                  -5.3
CC(C=CCC=O)CCl + Cl → CC(C)C=CCC=O + ClCl                                                        28.6                         27.7                                 -20.3